Vibrations (calculated, isolated molecules, harmonic):

**Fc1cscc1C1CC1, C7H7FS**

Harmonic vibrations (cm^-1): 32, 130, 160, 255, 306, 371, 483, 494, 544, 573, 656, 732, 758, 794, 808, 837, 866, 890, 916, 942, 1054, 1073, 1083, 1131, 1153, 1173, 1203, 1216, 1235, 1384, 1443, 1473, 1508, 1532, 1616, 3148, 3155, 3169, 3236, 3249, 3253, 3271
Zero-point energy: 319 kJ/mol
Entropy at 298.15 K (vibrations below 60 cm^-1 counted as 60): 373.8 J/(mol K)
Rotational constants (GHz): 2.369, 1.094, 0.790

**Fc1cscc1Cc1ccccc1, C11H9FS**

Harmonic vibrations (cm^-1): 25, 28, 62, 179, 188, 235, 282, 331, 410, 443, 474, 478, 547, 593, 616, 628, 637, 711, 714, 758, 805, 830, 836, 860, 872, 898, 935, 942, 988, 1006, 1019, 1050, 1100, 1120, 1172, 1174, 1199, 1205, 1211, 1236, 1334, 1341, 1362, 1450, 1484, 1488, 1510, 1535, 1612, 1634, 1656, 3038, 3077, 3172, 3173, 3187, 3196, 3208, 3247, 3269
Zero-point energy: 441 kJ/mol
Entropy at 298.15 K (vibrations below 60 cm^-1 counted as 60): 436.5 J/(mol K)
Rotational constants (GHz): 1.487, 0.387, 0.345

**Fc1cscc1Cl, C4H2ClFS**

Harmonic vibrations (cm^-1): 189, 206, 286, 383, 473, 497, 566, 627, 720, 746, 797, 866, 896, 1061, 1177, 1212, 1432, 1486, 1597, 3267, 3272
Zero-point energy: 130 kJ/mol
Entropy at 298.15 K (vibrations below 60 cm^-1 counted as 60): 333.3 J/(mol K)
Rotational constants (GHz): 3.166, 1.477, 1.007

**N#Cc1ccsc1, C5H3NS**

Harmonic vibrations (cm^-1): 152, 161, 437, 484, 485, 540, 635, 653, 704, 808, 847, 892, 906, 945, 1102, 1175, 1252, 1409, 1442, 1561, 2284, 3236, 3261, 3264
Zero-point energy: 171 kJ/mol
Entropy at 298.15 K (vibrations below 60 cm^-1 counted as 60): 324.6 J/(mol K)
Rotational constants (GHz): 7.167, 1.496, 1.238

**N#Cc1cscc1N, C5H4N2S**

Harmonic vibrations (cm^-1): 130, 145, 243, 274, 355, 435, 482, 514, 536, 591, 624, 650, 734, 788, 799, 883, 902, 1103, 1145, 1228, 1238, 1444, 1499, 1607, 1668, 2275, 3254, 3263, 3564, 3672
Zero-point energy: 216 kJ/mol
Entropy at 298.15 K (vibrations below 60 cm^-1 counted as 60): 353.0 J/(mol K)
Rotational constants (GHz): 3.295, 1.443, 1.004

**NC(=O)c1cscc1C(=O)O, C6H5NO3S**

Harmonic vibrations (cm^-1): 33, 52, 156, 195, 236, 249, 345, 380, 441, 451, 474, 558, 583, 619, 627, 679, 704, 752, 753, 779, 834, 870, 902, 919, 1034, 1125, 1150, 1190, 1214, 1349, 1392, 1424, 1476, 1541, 1641, 1738, 1777, 3263, 3268, 3502, 3698, 3778
Zero-point energy: 288 kJ/mol
Entropy at 298.15 K (vibrations below 60 cm^-1 counted as 60): 410.0 J/(mol K)
Rotational constants (GHz): 1.084, 1.052, 0.534